Reaction enthalpies from bond strengths, calculated (gas phase, 298.15 K, bond dissociation enthalpies in kcal/mol, machine-learned potential, ±0.5 kcal/mol)

O=C(C[N+](=O)[O-])NC[N+](=O)[O-] + C → C[N+](=O)[O-] + CNC(=O)C[N+](=O)[O-]; broken N-C in O=C(C[N+](=O)[O-])NC[N+](=O)[O-] 54.2, C-H in C 104.7; formed N-C in C[N+](=O)[O-] 60.5, C-H in CNC(=O)C[N+](=O)[O-] 94.1; ΔH 158.9 - 154.6 = 4.3 kcal/mol